Bridge cut from silicon carbide, C26H64Si26, heated, 1.5 ps at each temperature, calculated:

temperature (K),bonds left from before heating,pieces,outcome
300,100%,1,holds its shape
700,100%,1,holds its shape
1100,100%,1,holds its shape
1600,100%,1,holds its shape
2200,99%,1,holds its shape

* * *

Cross cut from table salt, Na26Cl26, heated, 1.5 ps at each temperature:

temperature (K),bonds left from before heating,pieces,outcome
300,98%,1,bends but holds
700,93%,1,bends but holds
1100,74%,1,rearranges
1600,59%,1,loses its order
2200,38%,1,loses its order

* * *

Fish cut from magnesium oxide, Mg19O19, heated, 1.5 ps at each temperature:

| temperature (K) | bonds left from before heating | pieces | outcome |
| --- | --- | --- | --- |
| 300 | 100% | 1 | holds its shape |
| 700 | 97% | 1 | holds its shape |
| 1100 | 94% | 1 | bends but holds |
| 1600 | 92% | 1 | bends but holds |
| 2200 | 81% | 1 | rearranges |

Relaxed (Å):
O -8.72 0.68 -1.04
Mg -7.46 0.34 0.29
O -7.28 1.00 2.18
Mg -5.49 -2.51 1.22
O -5.37 -1.95 3.00
O -5.92 -0.77 0.45
Mg -5.67 -0.14 2.45
O -3.65 -2.44 0.86
Mg -3.40 -2.10 3.11
Mg -3.97 -0.51 0.35
O -3.90 0.69 2.04
Mg -1.79 -2.15 0.67
O -1.40 -2.27 2.59
O -2.13 -0.23 -0.06
Mg -1.88 1.09 1.38
O -1.31 1.13 3.27
Mg -3.09 0.79 3.80
O 0.09 -2.01 0.16
Mg 0.53 -2.18 2.13
Mg -0.23 -0.15 -0.46
O 0.83 -0.74 3.50
Mg -1.05 -0.87 3.96
O -2.87 -0.89 4.55
O 0.02 1.35 0.81
Mg 0.55 1.10 2.73
Mg 1.99 -1.89 -0.25
O 2.43 -2.19 1.70
Mg 1.47 0.30 -3.12
O 1.64 0.01 -1.16
Mg 2.70 -0.63 2.95
Mg 1.93 1.48 0.34
O 2.42 1.27 2.29
O 3.90 -1.72 -0.66
Mg 4.28 -1.90 1.18
Mg 3.72 0.05 -1.27
O 4.61 -0.53 2.43
O 3.84 1.53 -0.12
Mg 4.26 1.17 1.68

* * *

Skateboard cut from gallium nitride, Ga14N14, heated, 1.5 ps at each temperature:

temperature (K),bonds left from before heating,pieces,outcome
300,97%,1,bends but holds
700,97%,1,bends but holds
1100,97%,1,bends but holds
1600,100%,1,bends but holds
2200,88%,1,bends but holds